Conformers, calculated (isolated molecules, atoms numbered as in the SMILES, hydrogens last, ±0.1 kcal/mol):

CC(C)/C=C/N(C)CC(F)(F)F:

conformer: shape | energy above the lowest (kcal/mol)
1: C1-C2-C4-C5 115°; C4-C5-N6-C7 -5°; C5-N6-C8-C9 76°; N6-C8-C9-F10 60° | 0.00
2: C1-C2-C4-C5 -2°; C4-C5-N6-C7 -6°; C5-N6-C8-C9 77°; N6-C8-C9-F10 -60° | 0.42
3: C1-C2-C4-C5 121°; C4-C5-N6-C7 -5°; C5-N6-C8-C9 76°; N6-C8-C9-F10 60° | 0.44
4: C1-C2-C4-C5 -124°; C4-C5-N6-C7 -158°; C5-N6-C8-C9 -87°; N6-C8-C9-F10 -63° | 1.77

CC(C)/C=C/N(C)CC(F)F:

1: C1-C2-C4-C5 -124°; C4-C5-N6-C7 -5°; C5-N6-C8-C9 71°; N6-C8-C9-F10 68° | 0.00
2: C1-C2-C4-C5 -3°; C4-C5-N6-C7 -5°; C5-N6-C8-C9 72°; N6-C8-C9-F10 69° | 0.46
3: C1-C2-C4-C5 127°; C4-C5-N6-C7 157°; C5-N6-C8-C9 74°; N6-C8-C9-F10 -172° | 1.20
4: C1-C2-C4-C5 121°; C4-C5-N6-C7 -6°; C5-N6-C8-C9 77°; N6-C8-C9-F10 -59° | 1.66

CC(C)/C=C/N(C)CC1CC1:

1: C1-C2-C4-C5 -123°; C4-C5-N6-C7 -7°; C5-N6-C8-C9 74°; N6-C8-C9-C10 90° | 0.00
2: C1-C2-C4-C5 -122°; C4-C5-N6-C7 -7°; C5-N6-C8-C9 75°; N6-C8-C9-C10 -153° | 0.23
3: C1-C2-C4-C5 128°; C4-C5-N6-C7 8°; C5-N6-C8-C9 -74°; N6-C8-C9-C10 -160° | 0.50
4: C1-C2-C4-C5 -4°; C4-C5-N6-C7 -8°; C5-N6-C8-C9 74°; N6-C8-C9-C10 -154° | 0.67
5: C1-C2-C4-C5 119°; C4-C5-N6-C7 -8°; C5-N6-C8-C9 74°; N6-C8-C9-C10 -154° | 0.73

CC(C)/C=C/N(C)C[C@@H]1CO1:

1: C1-C2-C4-C5 -124°; C4-C5-N6-C7 -7°; C5-N6-C8-C9 75°; N6-C8-C9-C10 151° | 0.00
2: C1-C2-C4-C5 -4°; C4-C5-N6-C7 -7°; C5-N6-C8-C9 76°; N6-C8-C9-C10 152° | 0.49
3: C1-C2-C4-C5 -116°; C4-C5-N6-C7 150°; C5-N6-C8-C9 76°; N6-C8-C9-C10 153° | 0.81
4: C1-C2-C4-C5 113°; C4-C5-N6-C7 -160°; C5-N6-C8-C9 -81°; N6-C8-C9-C10 14° | 1.17
5: C1-C2-C4-C5 4°; C4-C5-N6-C7 151°; C5-N6-C8-C9 74°; N6-C8-C9-C10 152° | 1.38

CC(C)/C=C\N(C)CCF:

1: C1-C2-C4-C5 -140°; C4-C5-N6-C7 4°; C5-N6-C8-C9 -75°; N6-C8-C9-F10 -69° | 0.00
2: C1-C2-C4-C5 -123°; C4-C5-N6-C7 169°; C5-N6-C8-C9 140°; N6-C8-C9-F10 69° | 0.21
3: C1-C2-C4-C5 -79°; C4-C5-N6-C7 -166°; C5-N6-C8-C9 -67°; N6-C8-C9-F10 -71° | 0.21
4: C1-C2-C4-C5 99°; C4-C5-N6-C7 5°; C5-N6-C8-C9 -76°; N6-C8-C9-F10 180° | 0.87
5: C1-C2-C4-C5 -94°; C4-C5-N6-C7 -9°; C5-N6-C8-C9 83°; N6-C8-C9-F10 -66° | 0.99

CC(C)/C=C/N(C)CCl:

1: C1-C2-C4-C5 120°; C4-C5-N6-C7 7°; C5-N6-C8-Cl9 -75° | 0.00
2: C1-C2-C4-C5 -3°; C4-C5-N6-C7 -8°; C5-N6-C8-Cl9 75° | 0.42
3: C1-C2-C4-C5 123°; C4-C5-N6-C7 144°; C5-N6-C8-Cl9 74° | 0.83
4: C1-C2-C4-C5 2°; C4-C5-N6-C7 144°; C5-N6-C8-Cl9 74° | 1.27